Enthalpies of isomers (computed, isolated molecules, 298.15 K)

**C7H11Br (±0.8 kJ/mol)**

isomer             relative enthalpy (kJ/mol)
C=C(/C=C/Br)C(C)C  0.0
C=C(/C=C\Br)C(C)C  10.2

**C11H12F3N3O4S (±1.3 kJ/mol)**

isomer                                                      relative enthalpy (kJ/mol)
COC(=O)c1cnc(/C=C\[C@@]2(S(N)(=O)=O)C[C@H]2C(F)(F)F)[nH]1   0.0
COC(=O)c1cnc(/C=C/[C@@]2(S(N)(=O)=O)C[C@H]2C(F)(F)F)[nH]1   6.5
COC(=O)c1cnc(/C=C\[C@@]2(S(N)(=O)=O)C[C@@H]2C(F)(F)F)[nH]1  12.2
COC(=O)c1cnc(/C=C/[C@@]2(S(N)(=O)=O)C[C@@H]2C(F)(F)F)[nH]1  22.7

**C5H10N2O (±0.8 kJ/mol)**

isomer          relative enthalpy (kJ/mol)
CCCC(=O)/N=C\N  0.0
CCCC(=O)/N=C/N  5.1

**C12H22N2O (±1 kJ/mol)**

isomer                                      relative enthalpy (kJ/mol)
NC[C@@H]1CCC[C@@H]2[C@H]1CCC[C@H]2C(N)=O    0.0
NC[C@@H]1CCC[C@H]2[C@@H]1CCC[C@@H]2C(N)=O   0.6
NC[C@@H]1CCC[C@@H]2[C@H]1CCC[C@@H]2C(N)=O   1.0
NC[C@@H]1CCC[C@@H]2[C@@H]1CCC[C@@H]2C(N)=O  3.6

**C7H7N7O2 (±3 kJ/mol)**

isomer                             relative enthalpy (kJ/mol)
O=C(Nc1ncn[nH]1)c1cncn1/C=N/O      0.0
N[C@@H](OC(=O)c1cccnn1)c1nnn[nH]1  63.7
O=C(OC1Cc2nn[nH]c2C1)c1nn[nH]n1    99.3

**C13H16N2O2S (±1.2 kJ/mol)**

isomer                                      relative enthalpy (kJ/mol)
O=C(Oc1cccnn1)[C@@H]1SCC[C@H]2CCC[C@@H]21   0.0
O=C(Oc1cccnn1)[C@@H]1SCC[C@H]2CCC[C@H]21    1.5
O=C(Oc1cccnn1)[C@@H]1SCC[C@@H]2CCC[C@H]21   4.7
O=C(Oc1cccnn1)[C@@H]1SCC[C@@H]2CCC[C@@H]21  8.9

**C6H13N3O (±1.9 kJ/mol)**

isomer                      relative enthalpy (kJ/mol)
NC(=O)N1CCC(N)CC1           0.0
NC(=O)[C@@H]1CCC[C@H](N)N1  4.0
C=CCNC(=O)NCCN              85.4
C/N=C(\CN)CNC(C)=O          95.2
NCNC(=O)NCC1CC1             99.4
NC(=O)C1CCN(N)CC1           107.9

**C10H11BrClN5O2 (±1.2 kJ/mol)**

isomer                                            relative enthalpy (kJ/mol)
CN(C)[C@@H]1O[C@@](O)(Br)[C@H](Cl)N1C#Cc1nccnn1   0.0
CN(C)[C@@H]1O[C@](O)(Br)[C@@H](Cl)N1C#Cc1nccnn1   3.8
CN(C)[C@@H]1O[C@@](O)(Br)[C@@H](Cl)N1C#Cc1nccnn1  14.7
CN(C)[C@@H]1O[C@](O)(Br)[C@H](Cl)N1C#Cc1nccnn1    14.8